Calculated positions (pm), relaxed molecules. Atoms in the order of the SMILES, hydrogens last

atom x y z
C1 185.8 240.4 204.3
C2 81.4 182.9 144.2
C3 -16.2 257.5 58.5
C4 56.5 34.6 162.4
O5 -70.3 9.9 221.2
C6 62.4 -37.0 31.5
C7 -39.1 -105.1 -21.6
C8 -21.5 -170.5 -152.0
O9 75.6 -170.8 -221.5
O10 -139.6 -235.4 -186.1
C11 -145.0 -300.6 -306.1
F12 -127.3 -218.3 -408.2
F13 -266.1 -353.0 -315.2
F14 -56.3 -398.2 -314.2
H15 205.7 346.0 193.2
H16 254.0 182.9 265.3
H17 -118.0 243.3 94.6
H18 -13.4 220.8 -44.1
H19 6.4 363.9 57.9
H20 136.3 -5.7 225.8
H21 -73.3 57.7 304.4
H22 156.2 -30.9 -22.4
H23 -134.4 -114.3 28.2

Bonds of each atom but hydrogen, with their lengths:
C1: C2 133.5, H15 108.0, H16 108.1
C2: C1 133.5, C3 149.8, C4 151.5
C3: C2 149.8, H17 108.9, H18 109.0, H19 108.8
C4: C2 151.5, O5 141.9, C6 149.3, H20 109.6
O5: C4 141.9, H21 96.0
C6: C4 149.3, C7 133.3, H22 108.4
C7: C6 133.3, C8 146.9, H23 107.9
C8: C7 146.9, O9 119.4, O10 139.0
O9: C8 119.4
O10: C8 139.0, C11 136.7
C11: O10 136.7, F12 132.3, F13 132.3, F14 132.1
F12: C11 132.3
F13: C11 132.3
F14: C11 132.1

Double bonds: C1=C2, C6=C7, C8=O9

SMILES: C=C(C)[C@@H](O)/C=C/C(=O)OC(F)(F)F

atom x y z
C1 240.2 -62.6 -145.4
C2 213.4 16.7 -42.1
C3 85.1 92.8 -23.5
C4 -14.9 69.2 -127.4
C5 -98.9 49.0 -211.4
C6 -201.2 25.9 -312.8
O7 30.7 64.8 107.9
C8 -10.6 -63.0 128.3
C9 -64.4 -103.4 243.9
C10 -88.6 -21.7 364.8
O11 -135.7 -68.8 464.9
O12 -55.8 108.9 359.4
H13 168.3 -77.2 -224.8
H14 335.2 -113.5 -152.7
H15 285.6 31.4 37.2
H16 107.0 199.3 -18.0
H17 -202.8 107.7 -384.5
H18 -299.4 19.2 -266.4
H19 -182.2 -66.8 -366.5
H20 2.8 -130.7 44.9
H21 -94.0 -206.7 252.3
H22 -19.7 129.6 272.1

Bonds of each atom but hydrogen, with their lengths:
C1: C2 133.0, H13 108.1, H14 108.0
C2: C1 133.0, C3 150.3, H15 108.2
C3: C2 150.3, C4 146.1, O7 144.9, H16 108.9
C4: C3 146.1, C5 120.5
C5: C4 120.5, C6 145.9
C6: C5 145.9, H17 108.8, H18 108.8, H19 108.8
O7: C3 144.9, C8 135.8
C8: O7 135.8, C9 133.8, H20 108.3
C9: C8 133.8, C10 147.9, H21 107.8
C10: C9 147.9, O11 120.2, O12 134.8
O11: C10 120.2
O12: C10 134.8, H22 96.7

Double bonds: C1=C2, C8=C9, C10=O11
Triple bond: C4#C5

SMILES: C=C[C@@H](C#CC)O/C=C\C(=O)O